Geometry and vibrations (computed, isolated molecules, Å, at the energy minimum)

**C[C@@H]1C[C@@]1(F)[C@H](CN[C@@H]1CCNCN1)[C@]1([P@](C)CO)CCCCO1, C17H33FN3O2P**

Vibrational wavenumbers, cm⁻¹: 4, 26, 31, 44, 51, 68, 97, 103, 117, 149, 151, 164, 175, 178, 189, 194, 207, 217, 223, 235, 251, 264, 276, 279, 304, 317, 368, 372, 377, 392, 414, 442, 446, 458, 474, 489, 536, 548, 550, 590, 600, 610, 627, 640, 679, 716, 749, 785, 808, 809, 818, 832, 842, 853, 881, 882, 898, 901, 914, 916, 925, 938, 950, 957, 967, 981, 997, 1010, 1029, 1041, 1046, 1057, 1062, 1066, 1073, 1092, 1111, 1116, 1133, 1134, 1142, 1150, 1160, 1172, 1185, 1193, 1196, 1200, 1210, 1222, 1235, 1239, 1267, 1282, 1299, 1307, 1310, 1315, 1316, 1324, 1328, 1340, 1346, 1360, 1363, 1372, 1383, 1389, 1390, 1405, 1411, 1422, 1426, 1430, 1436, 1465, 1470, 1473, 1475, 1477, 1488, 1492, 1495, 1497, 1502, 1503, 1508, 1510, 1515, 1517, 1517, 1523, 2913, 2940, 2958, 2962, 3014, 3023, 3030, 3030, 3042, 3042, 3043, 3055, 3064, 3083, 3084, 3084, 3091, 3100, 3105, 3109, 3113, 3120, 3122, 3132, 3146, 3147, 3154, 3159, 3241, 3488, 3528, 3546, 3752
Zero-point energy: 1325 kJ/mol
Entropy at 298.15 K (vibrations below 60 cm^-1 counted as 60): 703.9 J/(mol K)
Rotational constants (GHz): 0.277, 0.152, 0.121

57
C[C@@H]1C[C@@]1(F)[C@H](CN[C@@H]1CCNCN1)[C@]1([P@](C)CO)CCCCO1
H 0.5255 1.1691 0.8106
H -0.2271 -2.7822 3.8639
H -1.3259 5.3169 -3.7029
H -2.0001 4.9755 -1.3836
H -0.4625 3.1390 -0.4619
H 0.3713 4.7314 -2.0309
H -2.8711 2.7684 -0.7954
C 3.2503 -0.4079 -1.0256
C 2.2691 -1.0258 -0.0792
H 3.9797 -1.7634 -2.5301
H 0.4198 -1.1804 -1.0884
H 0.8076 -3.4008 1.4391
H -0.0975 2.0824 -3.1298
C -2.2447 4.2798 -2.2015
H -2.5618 2.1645 -2.4338
H 5.1858 -0.6298 -1.9189
C -0.8326 0.0448 3.3799
C -1.3514 -3.5665 1.3366
C -2.4749 -3.1042 0.4054
N -0.7162 1.0799 -0.9217
H 0.9967 -1.8689 4.7520
C 0.5127 0.7516 -0.2067
C 0.7770 -0.7568 -0.1439
H 0.1514 -3.2527 -0.1631
C 0.7170 -2.2524 3.7699
C -2.2134 2.8558 -1.6637
H 2.9631 0.8925 0.7957
H -3.4317 -3.1223 0.9275
H 1.3119 1.2432 -0.7562
H 0.7416 4.2165 -3.6874
H -1.5678 -3.2456 2.3550
H -2.5615 -3.7712 -0.4541
H 2.8497 0.3612 -1.6733
H 4.6853 -2.0066 -0.9357
O -1.9890 -0.7510 3.5565
P 0.6560 -0.7900 2.6610
H 1.5025 -2.9342 3.4511
H 4.0818 -0.5303 1.0309
H -1.6056 -1.7161 -1.0303
C 3.2877 -0.0781 0.4541
C -2.1587 -1.6955 -0.0906
H -0.5287 0.3916 4.3685
C -0.7873 2.4784 -1.2844
H -2.2221 -1.0223 2.6610
F 2.5431 -2.3535 0.2084
C 4.3370 -1.2517 -1.6366
H -3.0602 -1.1075 -0.2553
H -1.0464 0.9313 2.7751
H -3.2415 4.5294 -2.5615
H -1.2913 -4.6542 1.3530
N 0.1540 2.7156 -2.3769
C -0.0209 -2.9779 0.8814
C -0.0279 -1.4396 1.0003
H -1.5091 0.8380 -0.3428
C 0.0545 4.0762 -2.8554
O -1.4040 -0.9798 0.8931
N -1.2992 4.3859 -3.3079

**C=C[C@@H](OC(=O)CSC)C1CCC1, C10H16O2S**

Vibrational wavenumbers, cm⁻¹: 34, 40, 59, 72, 76, 95, 129, 152, 164, 184, 202, 276, 300, 328, 353, 408, 452, 496, 607, 637, 688, 708, 740, 792, 808, 815, 881, 914, 936, 942, 945, 951, 965, 985, 996, 1013, 1018, 1031, 1063, 1108, 1158, 1174, 1202, 1209, 1243, 1249, 1259, 1261, 1272, 1289, 1307, 1318, 1323, 1353, 1363, 1408, 1457, 1468, 1473, 1484, 1490, 1494, 1520, 1697, 1776, 3048, 3051, 3056, 3066, 3069, 3084, 3091, 3118, 3124, 3136, 3140, 3145, 3151, 3156, 3162, 3239
Zero-point energy: 643 kJ/mol
Entropy at 298.15 K (vibrations below 60 cm^-1 counted as 60): 516.5 J/(mol K)
Rotational constants (GHz): 0.997, 0.456, 0.358

29
C=C[C@@H](OC(=O)CSC)C1CCC1
H 2.3252 -0.9080 1.6576
H -1.4761 3.6330 -2.4160
H 1.2540 -0.9409 -0.6614
C 0.4429 0.9272 1.3142
H -0.7339 -0.8785 1.6441
O 0.4756 0.7806 -1.9582
C 0.3329 -1.2518 -0.1688
H -1.9006 4.0462 -0.7441
C -1.5202 3.2621 -1.3944
H -1.6799 1.1878 -3.3410
C 0.2535 -2.7395 -0.0872
S -2.6808 1.8910 -1.2668
H -0.6906 -3.1485 0.2547
H 1.2024 -4.6127 -0.2532
C -0.5888 0.2419 -1.7752
O -0.7907 -0.8135 -0.9761
C 1.1602 0.6546 2.6544
H -0.4367 1.5672 1.3147
H 2.2242 -3.1416 -0.7084
H 1.1422 1.2720 0.5532
C -1.8798 0.7136 -2.3833
C 1.2794 -3.5410 -0.3642
H 0.4648 0.6987 3.4912
H -0.5270 2.9666 -1.0662
H 2.0393 1.2491 2.8898
H -2.5754 -0.1124 -2.5039
C 0.2185 -0.5981 1.1887
H 1.2878 -1.6031 2.9175
C 1.3777 -0.8021 2.1880